Computed isomers of C5H7ClO2 (isolated molecules, 298.15 K, machine-learned potential, ±0.18 kcal/mol)

isomer: relative enthalpy (kcal/mol)
- C/C(=C\CCl)C(=O)O: 0.0
- C/C(=C/CCl)C(=O)O: 0.7